Electron affinities of radicals, computed (isolated molecules, 298.15 K, ±1.9 kJ/mol)

{"radical": "C=C(B([O])O)C1CC1", "anion": "C=C(B([O-])O)C1CC1", "electron_affinity_kj_per_mol": 306}